**Computed bonds broken and formed (gas phase, 298.15 K, bond dissociation enthalpies in kJ/mol, ±2 kJ/mol)**

OB(O)C=C[SiH3] + CCl → CB(O)O + [SiH3]C=CCl: ΔH -13 kJ/mol
  broken: B-C in OB(O)C=C[SiH3] 468, C-Cl in CCl 350
  formed: B-C in CB(O)O 441, C-Cl in [SiH3]C=CCl 390

BrC=Cc1ccncc1 + O → OC(Br)=Cc1ccncc1 + [H][H]: ΔH 65 kJ/mol
  broken: C-H in BrC=Cc1ccncc1 453, O-H in O 496
  formed: C-O in OC(Br)=Cc1ccncc1 449, H-H in [H][H] 435